Heats of reaction, calculated (isolated molecules, 298.15 K, ±0.7 kcal/mol)

reaction: ΔH (kcal/mol); Gibbs energy of reaction (kcal/mol)
- NS(=O)(=O)CC=O + OO → NS(=O)(=O)CC(=O)O + O: -88.4; -86.1
- NS(=O)(=O)CC=O + CN → CN=CCS(N)(=O)=O + O: -7.2; -5.7
- NS(=O)(=O)CC=O + NO → NS(=O)(=O)CC=NO + O: -14.8; -13.1
- NS(=O)(=O)CC=O + C → CC=O + CS(N)(=O)=O: -1.3; -3.0
- O=C(O)c1ccc(O)nc1 + CO → COC(=O)c1ccc(O)nc1 + O: -5.0; -3.8
- O=C(O)c1ccc(O)nc1 + CN → CNC(=O)c1ccc(O)nc1 + O: -5.5; -5.0
- O=C(O)c1ccc(O)nc1 → Oc1ccccn1 + O=C=O: -3.8; -14.4
- O=C(O)c1ccc(O)nc1 + ClCl → O=C(O)c1cnc(O)c(Cl)c1 + Cl: -26.0; -25.5
- C=CC(NC(C)=O)OC(C)=N + Br → CC(=N)OC(CCBr)NC(C)=O: -19.1; -8.0
- C=CC(NC(C)=O)OC(C)=N + Cl → CC(=N)OC(NC(C)=O)C(C)Cl: -20.0; -9.3
- C=CC(NC(C)=O)OC(C)=N + C=CC=C → CC(=N)OC(NC(C)=O)C1CC=CCC1: -42.6; -27.4
- C=CC(NC(C)=O)OC(C)=N + O → CC(=N)OC(CCO)NC(C)=O: -10.1; 1.3